**Proton affinities of FCc1ccncc1, calculated (isolated molecules, 298.15 K, machine-learned potential, ±0.5 kcal/mol)**

ion formed: atom; proton affinity (kcal/mol)
FCc1cc[nH+]cc1: N; 222.4